Enthalpies of homolysis (computed, isolated molecules, 298.15 K, some bonds left out, from a machine-learned potential, ±0.5 kcal/mol):

CC(C)(C)CC(=O)Cc1ccccc1:

bond	radicals formed	enthalpy of homolysis (kcal/mol)
C-C	CC(C)(C)C[C]=O + benzyl radical, [CH2]c1ccccc1	70.8
C-C	tert-butyl radical, C[C](C)C + [CH2]C(=O)Cc1ccccc1	80.9
C-H	CC(C)(C)CC(=O)[CH]c1ccccc1 + hydrogen atom, [H]	84.1
C-C	[CH2]C(C)(C)C + O=[C]Cc1ccccc1	84.5
C-C	methyl radical, [CH3] + C[C](C)CC(=O)Cc1ccccc1	86.2
C-H	CC(C)(C)[CH]C(=O)Cc1ccccc1 + hydrogen atom, [H]	92.5
C-C	[CH2]C(=O)CC(C)(C)C + phenyl radical, [c]1ccccc1	97.2
C-H	[CH2]C(C)(C)CC(=O)Cc1ccccc1 + hydrogen atom, [H]	102.3
C-H	CC(C)(C)CC(=O)Cc1[c]cccc1 + hydrogen atom, [H]	112.6
C-H	CC(C)(C)CC(=O)Cc1c[c]ccc1 + hydrogen atom, [H]	112.7
C-H	CC(C)(C)CC(=O)Cc1cc[c]cc1 + hydrogen atom, [H]	113.0

CC(C)CC(=O)CC(C)(C)C:

bond	radicals formed	enthalpy of homolysis (kcal/mol)
C-C	[CH2]C(=O)CC(C)C + tert-butyl radical, C[C](C)C	80.6
C-C	isopropyl radical, C[CH]C + [CH2]C(=O)CC(C)(C)C	82.4
C-C	[CH2]C(C)C + CC(C)(C)C[C]=O	83.1
C-C	CC(C)C[C]=O + [CH2]C(C)(C)C	83.4
C-C	C[C](C)CC(=O)CC(C)C + methyl radical, [CH3]	85.9
C-C	methyl radical, [CH3] + C[CH]CC(=O)CC(C)(C)C	88.2
C-H	CC(C)[CH]C(=O)CC(C)(C)C + hydrogen atom, [H]	91.6
C-H	CC(C)CC(=O)[CH]C(C)(C)C + hydrogen atom, [H]	92.6
C-H	C[C](C)CC(=O)CC(C)(C)C + hydrogen atom, [H]	96.7
C-H	[CH2]C(C)CC(=O)CC(C)(C)C + hydrogen atom, [H]	101.7
C-H	[CH2]C(C)(C)CC(=O)CC(C)C + hydrogen atom, [H]	102.5

CC(C)CC(=O)CC(N)=O:

bond	radicals formed	enthalpy of homolysis (kcal/mol)
C-C	CC(C)C[C]=O + [CH2]C(N)=O	81.2
C-C	isopropyl radical, C[CH]C + [CH2]C(=O)CC(N)=O	82.3
C-C	[CH2]C(=O)CC(C)C + N[C]=O	82.5
C-C	[CH2]C(C)C + NC(=O)C[C]=O	85.8
C-C	methyl radical, [CH3] + C[CH]CC(=O)CC(N)=O	88.2
C-H	CC(C)[CH]C(=O)CC(N)=O + hydrogen atom, [H]	91.3
C-H	CC(C)CC(=O)[CH]C(N)=O + hydrogen atom, [H]	91.4
C-H	C[C](C)CC(=O)CC(N)=O + hydrogen atom, [H]	95.6
C-N	CC(C)CC(=O)C[C]=O + amino radical, [NH2]	100.8
C-H	[CH2]C(C)CC(=O)CC(N)=O + hydrogen atom, [H]	101.6
N-H	CC(C)CC(=O)CC([NH])=O + hydrogen atom, [H]	114.2

CC(C)CC(=O)CC1CC1:

bond	radicals formed	enthalpy of homolysis (kcal/mol)
C-C	CC(C)C[C]=O + [CH2]C1CC1	80.5
C-C	isopropyl radical, C[CH]C + [CH2]C(=O)CC1CC1	82.7
C-C	[CH2]C(C)C + O=[C]CC1CC1	84.0
C-H	CC(C)CC(=O)[CH]C1CC1 + hydrogen atom, [H]	88.1
C-C	methyl radical, [CH3] + C[CH]CC(=O)CC1CC1	88.9
C-H	CC(C)[CH]C(=O)CC1CC1 + hydrogen atom, [H]	92.2
C-C	[CH2]C(=O)CC(C)C + [CH]1CC1	92.7
C-H	C[C](C)CC(=O)CC1CC1 + hydrogen atom, [H]	96.6
C-H	[CH2]C(C)CC(=O)CC1CC1 + hydrogen atom, [H]	101.7
C-H	CC(C)CC(=O)C[C]1CC1 + hydrogen atom, [H]	106.0
C-H	CC(C)CC(=O)CC1[CH]C1 + hydrogen atom, [H]	108.6

CC(C)CC(=O)CCN:

bond	radicals formed	enthalpy of homolysis (kcal/mol)
C-C	[CH2]C(=O)CC(C)C + [CH2]N	78.4
C-C	isopropyl radical, C[CH]C + [CH2]C(=O)CCN	82.7
C-C	[CH2]C(C)C + NCC[C]=O	84.8
C-C	CC(C)C[C]=O + [CH2]CN	85.5
C-N	[CH2]CC(=O)CC(C)C + amino radical, [NH2]	87.5
C-C	methyl radical, [CH3] + C[CH]CC(=O)CCN	88.6
C-H	CC(C)[CH]C(=O)CCN + hydrogen atom, [H]	92.3
C-H	CC(C)CC(=O)C[CH]N + hydrogen atom, [H]	92.3
C-H	CC(C)CC(=O)[CH]CN + hydrogen atom, [H]	94.2
C-H	C[C](C)CC(=O)CCN + hydrogen atom, [H]	96.8
N-H	CC(C)CC(=O)CC[NH] + hydrogen atom, [H]	100.9
C-H	[CH2]C(C)CC(=O)CCN + hydrogen atom, [H]	101.9

CC(C)CC(=O)CN:

bond	radicals formed	enthalpy of homolysis (kcal/mol)
C-H	CC(C)CC(=O)[CH]N + hydrogen atom, [H]	76.4
C-C	CC(C)C[C]=O + [CH2]N	77.1
C-N	[CH2]C(=O)CC(C)C + amino radical, [NH2]	80.8
C-C	isopropyl radical, C[CH]C + [CH2]C(=O)CN	82.6
C-C	[CH2]C(C)C + NC[C]=O	83.9
C-C	methyl radical, [CH3] + C[CH]CC(=O)CN	88.3
C-H	CC(C)[CH]C(=O)CN + hydrogen atom, [H]	92.3
C-H	C[C](C)CC(=O)CN + hydrogen atom, [H]	96.8
N-H	CC(C)CC(=O)C[NH] + hydrogen atom, [H]	100.2
C-H	[CH2]C(C)CC(=O)CN + hydrogen atom, [H]	101.9

CC(C)CC(=O)COO:

bond	radicals formed	enthalpy of homolysis (kcal/mol)
O-O	CC(C)CC(=O)C[O] + hydroxyl radical, [OH]	44.8
C-O	[CH2]C(=O)CC(C)C + [O]O	64.4
C-C	isopropyl radical, C[CH]C + [CH2]C(=O)COO	82.7
C-H	CC(C)CC(=O)[CH]OO + hydrogen atom, [H]	84.9
C-C	[CH2]C(C)C + O=[C]COO	85.5
O-H	CC(C)CC(=O)CO[O] + hydrogen atom, [H]	88.5
C-C	methyl radical, [CH3] + C[CH]CC(=O)COO	89.1
C-H	CC(C)[CH]C(=O)COO + hydrogen atom, [H]	91.9
C-H	C[C](C)CC(=O)COO + hydrogen atom, [H]	97.2
C-H	[CH2]C(C)CC(=O)COO + hydrogen atom, [H]	102.0

CC(C)CC(=O)CP(=O)(O)O:

bond	radicals formed	enthalpy of homolysis (kcal/mol)
C-C	isopropyl radical, C[CH]C + [CH2]C(=O)CP(=O)(O)O	83.0
C-C	CC(C)C[C]=O + [CH2]P(=O)(O)O	86.0
C-C	methyl radical, [CH3] + C[CH]CC(=O)CP(=O)(O)O	87.9
C-C	[CH2]C(C)C + O=[C]CP(=O)(O)O	88.1
C-P	[CH2]C(=O)CC(C)C + O=[P](O)O	88.6
C-H	CC(C)[CH]C(=O)CP(=O)(O)O + hydrogen atom, [H]	91.5
C-H	C[C](C)CC(=O)CP(=O)(O)O + hydrogen atom, [H]	95.1
C-H	CC(C)CC(=O)[CH]P(=O)(O)O + hydrogen atom, [H]	96.0
C-H	[CH2]C(C)CC(=O)CP(=O)(O)O + hydrogen atom, [H]	102.5
O-H	CC(C)CC(=O)CP([O])(=O)O + hydrogen atom, [H]	115.4
O-P	CC(C)CC(=O)C[P](=O)O + hydroxyl radical, [OH]	122.0